# Geometry (computed, gas phase, Å, at the energy minimum)

31
C7H11BrFN5O5S
N 0.3668 3.2826 0.5260
O 1.1113 0.1998 -1.7784
C 0.2652 -1.0764 0.7195
N -3.5289 0.5438 -0.7451
H -4.4051 1.0032 -0.9459
C -1.1415 -0.8227 0.2243
F 2.6931 -2.7340 -1.1665
H -3.5927 -0.3958 -1.1160
O 2.8795 -0.9973 0.2265
Br -2.1941 -2.4506 0.4454
N -0.1545 2.1952 1.1584
S -1.3134 2.4094 -1.0391
H 4.7110 -1.3996 -0.6780
N 1.9264 -0.6987 -1.9263
O 0.9152 -1.9842 -0.1873
O 2.6200 -0.8876 -2.9022
H 4.6842 -0.2190 0.6569
H 0.8147 -0.1410 0.7699
H -3.7782 -0.3048 1.2176
C -1.0802 1.6156 0.4384
C 2.1127 -1.6399 -0.6718
C -3.2793 0.5085 0.6902
C 4.1721 -0.5694 -0.2304
C -1.7800 0.3794 0.9529
N -0.1261 3.5209 -0.6263
H -0.8950 0.8830 2.5955
H -1.1290 -0.6407 -0.8465
O -1.5950 0.2666 2.3442
H 0.2503 -1.5397 1.7015
H -3.6014 1.4476 1.1378
H 4.0717 0.2459 -0.9450
SMILES: CO[C@@](F)(OC[C@@H](Br)[C@](O)(CN)c1nnns1)[N+](=O)[O-]

31
C7H11BrFN5O5S
H 1.5098 1.1516 -0.3639
C 1.3990 2.9903 2.2495
C 0.4141 0.8812 2.4261
H -2.2781 -1.5454 -3.2646
H 2.1641 0.0809 0.8979
O 0.5761 -0.3719 4.4101
C 1.2962 0.3056 0.2874
H 1.2637 3.0131 1.1699
F -0.7221 1.3748 2.9324
H -0.7194 -2.7195 -1.9305
N -1.3169 -1.4407 -3.5616
O 1.4912 1.6375 2.7217
N -2.0623 -1.3296 -0.0951
H -0.3214 0.3450 -3.1768
S -2.3557 1.0159 -0.8933
C -0.3874 -1.8605 -2.5161
Br 2.6012 -1.4236 -1.4143
N -3.2163 -0.8510 0.4387
H 0.5764 3.5025 2.7408
H -1.1972 -1.9990 -4.3935
O 0.9687 -1.4197 2.5450
H 0.5662 -2.0927 -2.9817
O 0.1364 0.4826 -2.3313
C -0.1743 -0.6635 -1.5776
C -1.4733 -0.4276 -0.8348
H 2.3414 3.4516 2.5172
N -3.5133 0.3522 0.1199
N 0.6726 -0.4388 3.2056
O 0.1726 0.6487 1.1196
H 0.6551 -1.7390 0.0993
C 0.9330 -0.9108 -0.5461
SMILES: CO[C@@](F)(OC[C@H](Br)[C@@](O)(CN)c1nnns1)[N+](=O)[O-]

31
C7H11BrFN5O5S
H -1.2532 -2.8099 3.1355
C -0.2414 -3.1524 2.9364
O 0.6797 -4.4015 0.2880
C 1.1447 1.4144 0.1955
N -1.5009 4.9708 -1.2422
H -1.4246 0.4017 -0.2087
H 1.8429 3.3397 0.3880
Br -1.9811 0.5859 -2.6100
C -0.7846 0.3555 -1.0859
O 0.4682 -1.4526 -0.0347
H 1.8411 1.9204 -1.9389
C -0.5196 2.8168 -0.9665
H 0.3714 -3.0435 3.8222
N -0.2907 -3.6947 0.0985
O 0.3824 -2.3240 1.9454
H 0.5435 1.5016 1.1018
O 1.0179 1.4767 -2.2014
H -0.2411 -4.1926 2.6170
F -1.5344 -1.9083 0.8702
S -0.5059 3.9992 -2.1766
O -1.2560 -3.9532 -0.5966
H 1.6334 0.4458 0.1915
C 0.2273 1.5050 -1.0390
N -1.2410 3.1794 0.0623
H 2.9960 2.2060 0.5735
C -0.1752 -1.0271 -1.2552
N 2.1696 2.4454 0.0463
H -0.9445 -1.7391 -1.5405
C -0.2359 -2.2704 0.7678
N -1.7900 4.4079 -0.1303
H 0.6021 -1.0029 -2.0133
SMILES: CO[C@@](F)(OC[C@H](Br)[C@](O)(CN)c1nnns1)[N+](=O)[O-]

27
C7H10BFN4O4
H 2.1972 1.8796 2.0851
C 1.1580 2.2055 2.1149
F 2.1583 -0.2794 -0.3854
H -0.1834 0.0613 2.2981
H 1.5023 1.2373 -3.8056
O -1.9732 -0.8367 3.1917
O -3.6212 -2.2110 2.1722
N -1.5978 -1.6784 -1.2696
C -0.7596 -0.5248 0.4267
B -2.5202 -1.4403 2.1031
N -0.0989 0.2961 1.3231
H 1.1248 3.2787 1.9608
C 0.4022 -0.4351 -1.8976
H -2.4673 -1.0273 3.9915
C 2.2860 0.4813 -3.7673
N -1.8550 -1.2434 0.8174
H 0.7474 1.9558 3.0917
O 2.6604 0.2297 -2.4192
C -0.5832 -0.8221 -0.9071
O 0.3152 2.0017 -0.1204
N -2.3402 -1.9375 -0.2535
H 0.0689 -0.3953 -2.9209
H -3.8396 -2.5686 1.3036
C 1.6778 -0.1645 -1.6177
C 0.4182 1.5308 0.9900
H 3.1812 0.8419 -4.2597
H 1.9418 -0.4353 -4.2458
SMILES: CO/C(F)=C/c1nnn(B(O)O)c1NC(C)=O

27
C7H10BFN4O4
C -1.2556 1.1347 -0.3976
F 1.3560 1.1516 3.4423
H -0.4077 -1.1671 -4.4826
C 1.1234 0.7355 2.1931
H 0.6569 -3.8677 -2.7221
H -1.3780 0.3340 1.5943
C 0.3207 -0.7495 -0.5768
O 0.3354 -3.2446 -3.3835
H -0.4957 2.7593 2.3020
H 1.3008 -1.2476 2.7309
H -2.2699 -0.5857 0.3966
O -0.2554 -0.9498 -3.5608
C -1.9955 0.4232 0.7014
O 1.0137 1.7185 1.3108
N 0.9725 -2.8698 -0.7394
H 0.1385 0.8831 -1.8331
N -0.2359 0.4425 -1.0076
N 1.1957 -2.4990 0.4731
C 1.0679 -0.5704 1.9245
C 0.4413 2.9514 1.7823
N 0.4289 -1.8264 -1.4157
O -1.5436 2.2530 -0.7760
H -2.8855 0.9992 0.9303
B 0.1531 -2.0230 -2.8470
C 0.8331 -1.1811 0.6303
H 0.2488 3.5326 0.8890
H 1.1362 3.4630 2.4414
SMILES: CO/C(F)=C\c1nnn(B(O)O)c1NC(C)=O

43
C12H20FN5O4Si
C -0.4482 -0.6614 1.9875
N 3.3749 0.4578 -0.5491
O 1.8358 -1.8762 -3.4640
H -1.8632 2.3757 0.7997
C 0.4056 1.9116 4.1086
N 0.7221 -0.2203 -0.6948
H 2.2558 3.0183 1.7045
H -2.0954 -3.4386 -0.9284
C 1.2082 3.1596 1.4434
H -0.6605 -2.7688 2.2128
Si 0.0527 1.9690 2.2906
C 1.1112 -1.0308 -2.9738
H 1.4222 1.5666 4.3009
N -0.1191 -0.7110 -3.4556
H -0.4376 1.0376 -2.3853
C -1.0205 0.2466 -2.8531
F 0.9605 -2.4081 1.1147
H 0.3089 2.9122 4.5340
C 1.2356 0.1837 0.4487
H -0.8784 -0.9091 -5.3971
H -0.2885 1.2498 4.6221
H -1.8780 3.4696 2.1825
C -0.3505 -2.0812 1.4231
H -0.4646 -3.9663 -0.4497
H -1.8208 -4.0913 0.7061
C -0.6780 -1.5261 -4.5219
O -1.2675 -0.4631 2.8630
H -1.4152 -0.6407 -1.1971
H 0.0366 -2.2986 -4.7816
C -1.6925 2.4384 1.8759
N 0.3907 0.3428 1.5615
N 2.8651 0.0201 -1.7014
C -1.3900 -3.5067 -0.1079
O -1.1533 -2.1660 0.3231
H -1.6096 -1.9771 -4.1826
H -1.6160 0.6806 -3.6537
C 1.5859 -0.3364 -1.7127
H 1.1202 3.1328 0.3565
C 2.5987 0.4935 0.5217
O -1.9262 -0.3369 -1.9602
H 3.0664 0.7905 1.4489
H 0.9271 4.1653 1.7648
H -2.4103 1.7926 2.3756
SMILES: CO[C@@H](F)C(=O)N(c1cnnc(C(=O)N(C)CO)n1)[Si](C)(C)C